## Enthalpies of isomers, calculated (gas phase, 298.15 K, ±0.011 eV)

### C7H13NO3S

isomer,enthalpy above the lowest of these (eV)
COC(=O)/C=C/N(C)C[S@](C)=O,0.000
COC(=O)/C=C\N(C)C[S@](C)=O,0.161

### C11H12O2

isomer,enthalpy above the lowest of these (eV)
C=C/C=C/[C@H](OC=C)c1ccco1,0.000
C=C/C=C\[C@H](OC=C)c1ccco1,0.062

### C14H24O3S

isomer,enthalpy above the lowest of these (eV)
CO[C@H]1C[C@H]2CC[C@@](C)(C(C)=O)C[C@@H]2S[C@H]1OC,0.000
CO[C@H]1C[C@H]2CC[C@](C)(C(C)=O)C[C@@H]2S[C@H]1OC,0.074
CO[C@H]1C[C@@H]2CC[C@@](C)(C(C)=O)C[C@H]2S[C@H]1OC,0.226
CO[C@H]1S[C@H]2C[C@@](C)(C(C)=O)CC[C@H]2C[C@@H]1OC,0.374

### C8H16NO2P

isomer,enthalpy above the lowest of these (eV)
CN(C)COC(=O)/C=C/P(C)C,0.000
CN(C)COC(=O)/C=C\P(C)C,0.066

### C9H12F3N8OP

isomer,enthalpy above the lowest of these (eV)
CP(C)c1nncnc1[C@H](N)[C@](N)(c1nnno1)C(F)(F)F,0.000
CP(C)c1nncnc1[C@H](N)[C@@](N)(c1nnno1)C(F)(F)F,0.013

### C7H13BrO2Si

isomer,enthalpy above the lowest of these (eV)
C[Si](C)(C)[C@H]1COC(=O)[C@@H]1Br,0.000
C[Si](C)(C)[C@H]1COC(=O)[C@H]1Br,0.017

### C4H5BrN2O

isomer,enthalpy above the lowest of these (eV)
OCc1nc(Br)c[nH]1,0.000
COc1nc(Br)c[nH]1,0.221
NCc1nc(Br)co1,0.395
NCc1coc(Br)n1,0.507
COc1cn[nH]c1Br,1.196
NCc1cc(Br)no1,1.437
NCc1conc1Br,1.528

### C4H11N3O

isomer,enthalpy above the lowest of these (eV)
CCNC(=O)NCN,0.000
CNC(=O)NCCN,0.160
CNC(=O)[C@H](N)CN,0.248
NCCC(=O)NCN,0.248
CC(=O)NCNCN,0.445
NCCN(C=O)CN,0.689
CN(C)CN(C)N=O,3.280
NN1CCN(O)CC1,3.347